Bonds broken and formed (calculated, isolated molecules, 298.15 K, bond dissociation enthalpies in kJ/mol, ±2 kJ/mol)

COC(=O)c1cocc1CN + ammonia (N) → COC(=O)c1cocc1N + methylamine (CN)
Broken: C-C in COC(=O)c1cocc1CN 441, N-H in ammonia (N) 449
Formed: C-N in COC(=O)c1cocc1N 465, C-H in methylamine (CN) 388
ΔH = 890 - 853 = 37 kJ/mol

CC(Br)CCC1CCC1 + methane (C) → CCC(C)Br + methylcyclobutane (CC1CCC1)
Broken: C-C in CC(Br)CCC1CCC1 363, C-H in methane (C) 438
Formed: C-C in CCC(C)Br 368, C-H in methylcyclobutane (CC1CCC1) 420
ΔH = 801 - 788 = 13 kJ/mol